Vibrations of C[C@H]1N[C@]1(/N=N\c1noc(S(C)(=O)=O)c1F)C(N)=O, C8H10FN5O4S (calculated, isolated molecules, harmonic)

Frequencies (harmonic, cm-1): 14, 26, 30, 54, 75, 88, 102, 142, 154, 173, 200, 208, 211, 246, 276, 280, 299, 313, 340, 357, 378, 389, 442, 461, 496, 527, 537, 552, 598, 623, 638, 657, 678, 710, 723, 751, 785, 834, 891, 938, 950, 962, 980, 985, 1005, 1032, 1087, 1093, 1115, 1142, 1190, 1218, 1247, 1257, 1261, 1328, 1356, 1396, 1410, 1417, 1458, 1461, 1464, 1472, 1493, 1494, 1508, 1589, 1625, 1686, 1771, 3051, 3059, 3128, 3135, 3155, 3165, 3178, 3466, 3598, 3739
Zero-point energy: 534 kJ/mol
Entropy at 298.15 K (vibrations below 60 cm^-1 counted as 60): 587.1 J/(mol K)
Rotational constants (GHz): 0.704, 0.200, 0.188